Computed proton affinities (gas phase, 298.15 K, ±3 kJ/mol)

CC(=O)c1cccc(NC(=O)CO)c1:

{"ion_formed": "CC(=O)c1cccc(NC(=[OH+])CO)c1", "atom": "O", "proton_affinity_kj_per_mol": 890.3}
{"ion_formed": "CC(=[OH+])c1cccc(NC(=O)CO)c1", "atom": "O", "proton_affinity_kj_per_mol": 878.7}

CC(=O)c1cccc(NC(=O)CS(C)(=O)=O)c1:

{"ion_formed": "CC(=[OH+])c1cccc(NC(=O)CS(C)(=O)=O)c1", "atom": "O", "proton_affinity_kj_per_mol": 879.7}
{"ion_formed": "CC(=O)c1cccc(NC(=[OH+])CS(C)(=O)=O)c1", "atom": "O", "proton_affinity_kj_per_mol": 873.6}

CC(C)(C)CC(=O)Nc1cccc(C(=O)O)c1:

{"ion_formed": "CC(C)(C)CC(=[OH+])Nc1cccc(C(=O)O)c1", "atom": "O", "proton_affinity_kj_per_mol": 895.0}
{"ion_formed": "CC(C)(C)CC(=O)Nc1cccc(C(O)=[OH+])c1", "atom": "O", "proton_affinity_kj_per_mol": 851.0}

CC(C)(C)CC(=O)Nc1cccc(C(C)(C)C)c1:

{"ion_formed": "CC(C)(C)CC(=[OH+])Nc1cccc(C(C)(C)C)c1", "atom": "O", "proton_affinity_kj_per_mol": 922.6}